Deprotonation enthalpies of CC(F)CCO, calculated (gas phase, 298.15 K, machine-learned potential, ±0.018 eV)

ion formed: atom, deprotonation enthalpy (eV)
CC(F)CC[O-]: O, 16.058